Calculated vibrations (gas phase, harmonic)

CCO[C@@H]1C[C@@H](N)[C@H](C(N)=O)[C@H]2[C@@H]3CCS[C@H]3[C@H]21, C13H22N2O2S

Harmonic vibrations (cm^-1): 20, 42, 59, 60, 82, 95, 117, 124, 172, 214, 236, 249, 278, 287, 295, 333, 344, 364, 380, 405, 442, 462, 468, 479, 500, 527, 604, 607, 661, 675, 690, 734, 772, 785, 816, 823, 848, 858, 900, 910, 931, 940, 950, 967, 985, 1015, 1023, 1049, 1065, 1093, 1117, 1121, 1129, 1135, 1141, 1152, 1163, 1170, 1180, 1191, 1198, 1209, 1218, 1231, 1256, 1272, 1282, 1282, 1301, 1310, 1313, 1319, 1336, 1345, 1351, 1375, 1383, 1396, 1406, 1411, 1426, 1440, 1447, 1486, 1488, 1492, 1506, 1509, 1535, 1622, 1652, 1750, 2990, 2996, 2998, 3024, 3027, 3040, 3049, 3049, 3050, 3057, 3076, 3087, 3099, 3106, 3108, 3130, 3134, 3136, 3475, 3486, 3564, 3690
Zero-point energy: 218.9 kcal/mol
Entropy at 298.15 K (vibrations below 60 cm^-1 counted as 60): 568.5 J/(mol K)
Rotational constants (GHz): 0.403, 0.320, 0.217

CCO[C@@H]1C[C@H](N)[C@@H](C(N)=O)[C@@H]2[C@@H]3CCS[C@@H]3[C@@H]21, C13H22N2O2S

Harmonic vibrations (cm^-1): 31, 38, 65, 77, 86, 99, 127, 144, 170, 219, 226, 250, 266, 274, 276, 313, 346, 388, 403, 415, 444, 465, 482, 510, 543, 571, 590, 602, 657, 671, 691, 702, 782, 789, 809, 826, 856, 888, 896, 910, 935, 949, 965, 974, 1002, 1009, 1028, 1059, 1062, 1088, 1109, 1114, 1130, 1150, 1153, 1160, 1169, 1176, 1185, 1186, 1191, 1209, 1222, 1236, 1251, 1252, 1273, 1294, 1303, 1310, 1312, 1323, 1330, 1349, 1366, 1375, 1379, 1392, 1402, 1405, 1418, 1425, 1445, 1487, 1490, 1492, 1508, 1509, 1531, 1613, 1653, 1734, 2945, 2983, 3009, 3023, 3026, 3037, 3044, 3049, 3051, 3066, 3071, 3083, 3092, 3096, 3111, 3129, 3129, 3136, 3464, 3475, 3560, 3686
Zero-point energy: 219.1 kcal/mol
Entropy at 298.15 K (vibrations below 60 cm^-1 counted as 60): 561.0 J/(mol K)
Rotational constants (GHz): 0.563, 0.307, 0.239

Cc1ccc(/C=C/[C@@H]2C[C@H]2[Si](C)(C)C)cc1, C15H22Si

Harmonic vibrations (cm^-1): 15, 18, 27, 31, 48, 92, 104, 135, 149, 165, 167, 173, 181, 197, 209, 244, 260, 291, 331, 344, 363, 399, 415, 482, 519, 550, 604, 652, 674, 679, 700, 702, 722, 760, 766, 771, 812, 844, 847, 858, 859, 860, 865, 875, 895, 930, 959, 978, 981, 983, 1007, 1038, 1064, 1066, 1080, 1117, 1131, 1187, 1203, 1215, 1242, 1244, 1263, 1287, 1288, 1295, 1304, 1325, 1331, 1347, 1416, 1417, 1446, 1458, 1460, 1460, 1470, 1471, 1477, 1496, 1496, 1502, 1555, 1616, 1662, 1703, 3026, 3026, 3027, 3037, 3102, 3107, 3108, 3109, 3110, 3111, 3112, 3119, 3126, 3132, 3133, 3138, 3147, 3166, 3168, 3183, 3191, 3221
Zero-point energy: 203.3 kcal/mol
Entropy at 298.15 K (vibrations below 60 cm^-1 counted as 60): 598.8 J/(mol K)
Rotational constants (GHz): 1.360, 0.142, 0.140

Cc1ccc(/C=C\[C@@H]2C[C@H]2[Si](C)(C)C)cc1, C15H22Si

Harmonic vibrations (cm^-1): 24, 26, 30, 43, 56, 86, 134, 145, 150, 161, 165, 180, 193, 201, 221, 257, 277, 306, 321, 347, 368, 417, 451, 468, 545, 608, 637, 663, 674, 677, 699, 702, 724, 740, 760, 764, 769, 830, 843, 852, 860, 861, 867, 873, 893, 931, 968, 978, 985, 987, 1008, 1040, 1064, 1066, 1068, 1124, 1129, 1153, 1201, 1219, 1222, 1245, 1265, 1283, 1287, 1289, 1296, 1320, 1342, 1366, 1417, 1433, 1458, 1459, 1460, 1463, 1470, 1471, 1477, 1496, 1498, 1501, 1553, 1611, 1662, 1687, 3024, 3025, 3026, 3037, 3104, 3106, 3106, 3107, 3108, 3109, 3110, 3121, 3126, 3128, 3134, 3160, 3166, 3166, 3177, 3184, 3194, 3216
Zero-point energy: 203.7 kcal/mol
Entropy at 298.15 K (vibrations below 60 cm^-1 counted as 60): 591.5 J/(mol K)
Rotational constants (GHz): 0.783, 0.248, 0.207

COC(=O)[C@@H]1CC[C@@H](C#N)C1=O, C8H9NO3

Harmonic vibrations (cm^-1): 24, 35, 90, 130, 138, 154, 206, 217, 264, 315, 371, 409, 438, 509, 547, 568, 642, 704, 778, 820, 891, 913, 932, 975, 1010, 1035, 1066, 1118, 1141, 1168, 1186, 1190, 1212, 1239, 1272, 1294, 1310, 1339, 1368, 1386, 1480, 1497, 1504, 1506, 1514, 1788, 1823, 2301, 3039, 3066, 3071, 3071, 3082, 3132, 3139, 3156, 3190
Zero-point energy: 102.6 kcal/mol
Entropy at 298.15 K (vibrations below 60 cm^-1 counted as 60): 447.5 J/(mol K)
Rotational constants (GHz): 2.145, 0.546, 0.474